Tautomers (calculated, isolated molecules, 298.15 K, from a machine-learned potential, ±1.7 kJ/mol)

| tautomer A | tautomer B | ΔH (A to B) (kJ/mol) | ΔG (A to B) (kJ/mol) | B at equilibrium (%) |
| --- | --- | --- | --- | --- |
| C=CCOC(S)=CCl | C=CCOC(=S)CCl | -55 | -55 | >99 |
| C=CCOC(=C)S | C=CCOC(C)=S | -63 | -64 | >99 |
| C=C(S)OCC#CC | CC#CCOC(C)=S | -64 | -65 | >99 |
| C=C(S)OCCC(C)=O | CC(=O)CCOC(C)=S | -62 | -60 | >99 |
| C=C(O)CCOC(=C)S | CC(=O)CCOC(C)=S | -111 | -113 | >99 |
| CC(=S)OCC=C(C)O | CC(=O)CCOC(C)=S | -43 | -46 | >99 |
| C=C(O)CCOC(C)=S | CC(=O)CCOC(C)=S | -49 | -51 | >99 |